**Calculated reaction enthalpies from bond strengths (isolated molecules, 298.15 K, bond dissociation enthalpies in kJ/mol, ±2 kJ/mol)**

CC(C)(C)CCCN + C → CC + CC(C)CCCN; broken C-C in CC(C)(C)CCCN 363.4, C-H in C 438.0; formed C-C in CC 376.5, C-H in CC(C)CCCN 404.7; ΔH 801.4 - 781.2 = 20.2 kJ/mol